Conformers (computed, gas phase, atoms numbered as in the SMILES, hydrogens last, ±0.1 kcal/mol):

**CO[C@@H]1[C@H](F)C[C@H]1C#N**

conformer: shape | relative energy (kcal/mol)
1: C1-O2-C3-C4 -72° | 0.00
2: C1-O2-C3-C4 179° | 0.22
3: C1-O2-C3-C4 -87° | 0.43
4: C1-O2-C3-C4 179° | 1.39
5: C1-O2-C3-C4 74° | 1.91

**CO[C@H]1[C@H](C#N)C[C@@H]1F**

1: C1-O2-C3-C4 77° | 0.00
2: C1-O2-C3-C4 -180° | 0.39
3: C1-O2-C3-C4 -61° | 2.90

**C/C(=C/C1CC1)c1ccc(C)cc1**

1: C2-C3-C4-C5 -155°; C1-C2-C7-C8 129° | 0.00
2: C2-C3-C4-C5 133°; C1-C2-C7-C8 131° | 0.04
3: C2-C3-C4-C5 114°; C1-C2-C7-C8 49° | 1.55
4: C2-C3-C4-C5 115°; C1-C2-C7-C8 46° | 1.56